## Calculated conformers (gas phase, atoms numbered as in the SMILES, hydrogens last, ±0.004 eV)

### CO[C@H]1CC[C@@H](C(F)F)C[C@@H]1CCC(C)C

conformer: shape | relative energy (eV)
1: C1-O2-C3-C4 161°; C5-C6-C7-F8 66°; C10-C11-C12-C13 61°; C11-C12-C13-C14 170°; C12-C13-C14-C15 62°; O2 on C3 axial; C7 on C6 equatorial; C12 on C11 axial | 0.000
2: C1-O2-C3-C4 73°; C5-C6-C7-F8 -175°; C10-C11-C12-C13 60°; C11-C12-C13-C14 171°; C12-C13-C14-C15 -175°; O2 on C3 axial; C7 on C6 equatorial; C12 on C11 axial | 0.003
3: C1-O2-C3-C4 79°; C5-C6-C7-F8 -176°; C10-C11-C12-C13 62°; C11-C12-C13-C14 171°; C12-C13-C14-C15 59°; O2 on C3 equatorial; C7 on C6 axial; C12 on C11 equatorial | 0.041
4: C1-O2-C3-C4 156°; C5-C6-C7-F8 66°; C10-C11-C12-C13 168°; C11-C12-C13-C14 -174°; C12-C13-C14-C15 -62°; O2 on C3 axial; C7 on C6 equatorial; C12 on C11 axial | 0.058
5: C1-O2-C3-C4 69°; C5-C6-C7-F8 58°; C10-C11-C12-C13 96°; C11-C12-C13-C14 -63°; C12-C13-C14-C15 -62°; O2 on C3 axial; C7 on C6 equatorial; C12 on C11 axial | 0.060

### C#CC/C(=N/CC(=O)OC)OC

1: C2-C3-C4-N5 121°; C4-N5-C6-C7 -68°; N5-C6-C7-O8 8°; C6-C7-O9-C10 180°; C3-C4-O11-C12 -32° | 0.000
2: C2-C3-C4-N5 -109°; C4-N5-C6-C7 -76°; N5-C6-C7-O8 9°; C6-C7-O9-C10 -179°; C3-C4-O11-C12 0° | 0.060
3: C2-C3-C4-N5 -110°; C4-N5-C6-C7 -65°; N5-C6-C7-O8 162°; C6-C7-O9-C10 -179°; C3-C4-O11-C12 10° | 0.081
4: C2-C3-C4-N5 -111°; C4-N5-C6-C7 176°; N5-C6-C7-O8 1°; C6-C7-O9-C10 -179°; C3-C4-O11-C12 11° | 0.106

### C#CC/C(=N\CC(=O)OC)OC

1: C2-C3-C4-N5 -73°; C4-N5-C6-C7 -82°; N5-C6-C7-O8 28°; C6-C7-O9-C10 -176°; C3-C4-O11-C12 -179° | 0.000
2: C2-C3-C4-N5 -73°; C4-N5-C6-C7 -97°; N5-C6-C7-O8 -135°; C6-C7-O9-C10 179°; C3-C4-O11-C12 -179° | 0.059
3: C2-C3-C4-N5 -66°; C4-N5-C6-C7 103°; N5-C6-C7-O8 -4°; C6-C7-O9-C10 179°; C3-C4-O11-C12 -178° | 0.066

### C[C@H](CCl)CC(=O)O

1: C1-C2-C3-Cl4 -64°; C1-C2-C5-C6 -170°; C2-C5-C6-O7 10°; C5-C6-O8-H17 -179° | 0.000
2: C1-C2-C3-Cl4 -65°; C1-C2-C5-C6 -71°; C2-C5-C6-O7 -16°; C5-C6-O8-H17 178° | 0.029
3: C1-C2-C3-Cl4 175°; C1-C2-C5-C6 63°; C2-C5-C6-O7 6°; C5-C6-O8-H17 -179° | 0.032
4: C1-C2-C3-Cl4 174°; C1-C2-C5-C6 -59°; C2-C5-C6-O7 121°; C5-C6-O8-H17 -180° | 0.053
5: C1-C2-C3-Cl4 63°; C1-C2-C5-C6 -69°; C2-C5-C6-O7 -18°; C5-C6-O8-H17 177° | 0.058